Calculated isomers of C14H13ClO (isolated molecules, 298.15 K, ±1.1 kJ/mol)

isomer,enthalpy above the lowest of these (kJ/mol)
C#CC[C@@H]1CC[C@@H](c2ccc(Cl)cc2)C1=O,0.0
C#CC[C@@H]1CC[C@H](c2ccc(Cl)cc2)C1=O,0.7